Bond dissociation enthalpy by substituent, computed (gas phase, 298.15 K, machine-learned potential, ±0.02 eV)

| substituent | molecule | product | bond dissociation enthalpy (eV) |
| --- | --- | --- | --- |
| isopropenyl | C=C(C)C1C=C(OC(F)(F)F)C1 | C=C(C)[C]1C=C(OC(F)(F)F)C1 + [H] | 3.557 |
| trimethylsilyl | C[Si](C)(C)C1C=C(OC(F)(F)F)C1 | C[Si](C)(C)[C]1C=C(OC(F)(F)F)C1 + [H] | 3.835 |
| mercapto | FC(F)(F)OC1=CC(S)C1 | FC(F)(F)OC1=C[C](S)C1 + [H] | 3.920 |
| 2-hydroxyethyl | OCCC1C=C(OC(F)(F)F)C1 | OCC[C]1C=C(OC(F)(F)F)C1 + [H] | 4.018 |
| fluoromethyl | FCC1C=C(OC(F)(F)F)C1 | FC[C]1C=C(OC(F)(F)F)C1 + [H] | 4.059 |
| H | FC(F)(F)OC1=CCC1 | FC(F)(F)OC1=C[CH]C1 + [H] | 4.065 |